Geometry, calculated (isolated molecules, Å, at the energy minimum)

43
C15H23N5
H -3.543 -0.663 4.687
C 0.813 1.238 -5.195
C 0.217 1.768 -2.733
C -0.690 -0.341 3.470
H 0.561 0.270 5.059
C -0.520 0.459 1.361
H -3.488 -2.157 3.776
H -1.476 -2.880 4.980
C 1.190 1.250 -1.667
C -1.022 -0.983 5.884
N 0.309 1.143 0.408
C 2.293 0.309 -2.140
H -2.664 -2.366 6.169
C 0.876 2.234 -4.038
H 0.117 -0.784 -3.794
C -2.484 -0.446 1.938
H 1.179 1.731 -6.099
H 1.913 2.524 -3.853
H 1.290 -1.592 -2.045
H 2.633 0.121 -4.869
C -2.006 -0.729 3.212
H 1.519 -0.599 -6.004
H -0.536 1.006 -2.939
H -1.567 -0.093 6.210
H 2.776 -1.589 -2.970
N 0.377 0.540 -0.673
H -0.239 0.999 -5.388
H 0.372 3.143 -4.370
H 2.933 0.861 -2.831
H -0.323 2.598 -2.275
H -3.500 -0.712 1.664
H 1.659 2.110 -1.181
C -2.019 -2.012 5.365
H 2.920 0.079 -1.274
H 0.685 -1.421 4.640
C -2.863 -1.401 4.253
N -1.756 0.142 0.990
N 1.087 -0.966 -3.996
H -0.486 -1.364 6.752
C -0.028 -0.607 4.792
C 1.574 -0.077 -5.045
C 1.866 -1.018 -2.769
N 0.050 0.275 2.541
SMILES: c1nc(/N=N/[C@@H]2CCCCNCC2)nc2c1CCCC2

27
C9H10N6OS
H 3.591 2.756 2.846
H -2.534 1.011 -0.596
H -4.782 -2.179 -1.050
H -2.578 -2.986 -1.883
N 2.590 0.561 -0.234
N 4.687 1.258 -1.173
S -4.092 -0.502 0.442
H -1.325 -0.854 -1.849
N 2.227 1.486 1.986
H -3.931 -0.897 -1.913
C -2.532 0.390 0.302
H -1.305 -1.149 1.191
C 3.342 2.153 1.983
H -2.474 1.045 1.170
C -1.375 -1.477 -0.951
H -0.480 -2.099 -0.944
C -3.904 -1.536 -1.028
N 0.704 0.005 1.029
N -0.132 0.254 0.148
C 4.197 2.054 0.846
C -1.344 -0.562 0.270
C 1.916 0.738 0.862
C 3.771 1.237 -0.226
H -2.642 -3.013 -0.124
C -2.622 -2.354 -0.994
O 5.657 2.083 -0.674
N 5.369 2.577 0.564
SMILES: c1nc(/N=N/[C@@H]2CCCSC2)nc2nonc12

22
C7H10N4S
H -1.386 3.023 -1.373
N -1.073 -0.695 0.277
C 1.500 1.498 -2.016
H 0.350 -0.246 -2.627
H -1.768 0.670 -1.433
C 0.197 0.807 -2.389
N 0.464 -2.417 2.981
H -1.036 -3.893 3.375
H 1.147 -2.642 3.681
H 1.390 -0.737 2.001
C -0.614 -1.490 1.345
H 2.092 1.763 -2.888
N -1.402 -2.515 1.798
C -0.745 0.972 -1.201
C -0.725 -3.053 2.780
H -0.252 1.296 -3.254
H 2.095 0.877 -1.351
H -0.892 2.567 0.266
C 0.554 -1.406 2.065
C -0.674 2.442 -0.793
S 1.018 3.024 -1.149
N -0.241 0.156 -0.095
SMILES: c1nc(/N=N/[C@@H]2CCSC2)c[nH]1

30
C9H14N6O
H -4.716 -2.629 2.103
H 0.966 -0.425 2.037
C -0.115 2.299 -0.946
N -1.528 0.126 1.184
H 2.095 1.788 0.873
N -3.341 -1.125 1.988
H 2.693 -0.353 1.686
N -0.829 0.295 0.167
C -2.390 -0.988 1.078
O 1.755 -0.797 -1.096
H -0.195 1.985 1.209
N -2.330 -1.973 0.140
H 2.080 0.865 -3.004
C 0.076 1.435 0.304
H -1.169 2.557 -1.048
H 0.440 3.232 -0.814
C -3.320 -2.758 0.498
H 0.567 -1.874 0.168
H -0.155 0.788 -2.285
H -3.620 -3.671 0.014
C 1.700 -0.327 1.239
C 1.538 0.961 0.430
C 1.769 1.378 -2.095
N -3.934 -2.265 1.590
C 1.561 -1.427 0.174
N 0.345 1.662 -2.167
H 2.304 2.332 -2.053
C 2.175 0.544 -0.895
H 3.269 0.577 -0.784
H 2.307 -2.212 0.305
SMILES: c1nc(/N=N/[C@@H]2CNC[C@@H]3OCC[C@@H]32)n[nH]1